## Computed proton affinities of CS(=O)(=O)C1CNCN1 (isolated molecules, 298.15 K, ±2 kJ/mol)

ion formed: atom; proton affinity (kJ/mol)
CS(=O)(=O)C1C[NH2+]CN1: N; 929
CS(=O)(=O)C1CNC[NH2+]1: N; 899